Isomers of C8H15NO2 (computed, isolated molecules, 298.15 K, ±0.9 kJ/mol):

| isomer | enthalpy above the lowest of these (kJ/mol) |
| --- | --- |
| CC(=O)N[C@@H]1CCC[C@H](O)C1 | 0.0 |
| CC(=O)N[C@@H]1CCC[C@@H](O)C1 | 5.8 |